Heats of reaction (calculated, isolated molecules, 298.15 K, ±2 kJ/mol)

reaction: type, ΔH (kJ/mol)
CC1CCNC1 + CCO = OCCC1CCNC1 + C: reverse of the exchange of groups with methane, -24
CCC1CCNC1 + CO = OCCC1CCNC1 + C: reverse of the exchange of groups with methane, -36
C=CC1CCNC1 + O = OCCC1CCNC1: reverse of the loss of water, -47
OCCC1CNC(Cl)C1 + Cl = OCCC1CCNC1 + ClCl: reverse of the chlorination of a saturated carbon, 148